Isomers, calculated (isolated molecules, 298.15 K)

C10H15ClN4 (±0.7 kcal/mol)

isomer: relative enthalpy (kcal/mol)
- NNc1cc(Cl)cc2c1CCNC[C@H]2N: 0.0
- Cl[C@]1(Nc2ccnnc2)CCCCNC1: 3.9
- CN(C)[C@]1(/N=C/c2c[nH]cn2)CC[C@H]1Cl: 7.8
- Cl[C@H](NC1CCCCC1)c1ccnnn1: 12.2

C10H10N2O5 (±0.3 kcal/mol)

- O=C(CCO)O/N=C/c1ccc([N+](=O)[O-])cc1: 0.0
- O=C(CCO)O/N=C\c1ccc([N+](=O)[O-])cc1: 3.5

C12H14F3N (±0.3 kcal/mol)

- Cc1ccc(/C=C/N(C)CC(F)(F)F)cc1: 0.0
- Cc1ccc(/C=C\N(C)CC(F)(F)F)cc1: 3.6